## Isomers (calculated, isolated molecules, 298.15 K)

### C12H15F (±0.01 eV)

| isomer | relative enthalpy (eV) |
| --- | --- |
| CC(C)[C@@H]1C[C@H]1c1ccc(F)cc1 | 0.000 |
| CC(C)[C@@H]1C[C@@H]1c1ccc(F)cc1 | 0.019 |

### C11H14O3S (±0.03 eV)

| isomer | relative enthalpy (eV) |
| --- | --- |
| COC(=O)c1ccccc1O[C@@H](C)SC | 0.000 |
| CS(=O)(=O)COc1cccc2c1CCC2 | 0.408 |

### C15H17NS (±0.03 eV)

| isomer | relative enthalpy (eV) |
| --- | --- |
| CC[C@@H](c1ccns1)c1cccc2c1CCC2 | 0.000 |
| c1ccc2c(c1)CC[C@@H](SCc1cc[nH]c1)C2 | 0.060 |
| NCc1ccccc1[C@@H](CS)c1ccccc1 | 0.181 |
| CSc1cccc(NCCc2ccccc2)c1 | 0.198 |
| CSc1cc(-c2ccccc2)cc(N(C)C)c1 | 0.436 |
| C#Cc1cccc2c(C(C)C)c(N(C)C)sc12 | 1.886 |

### C10H6F3NO (±0.011 eV)

| isomer | relative enthalpy (eV) |
| --- | --- |
| N#Cc1ccc([C@@H]2O[C@H]2C(F)(F)F)cc1 | 0.000 |
| N#Cc1ccc([C@@H]2O[C@@H]2C(F)(F)F)cc1 | 0.110 |

### C13H25N3O (±0.012 eV)

| isomer | relative enthalpy (eV) |
| --- | --- |
| CN(/C=N/O)[C@@H]1CC[C@H]2CCCCC[C@@H]2[C@@H]1N | 0.000 |
| CN(/C=N\O)[C@@H]1CC[C@H]2CCCCC[C@@H]2[C@H]1N | 0.108 |
| CN(/C=N\O)[C@@H]1CC[C@@H]2CCCCC[C@@H]2[C@H]1N | 0.117 |
| CN(/C=N/O)[C@@H]1CC[C@@H]2CCCCC[C@H]2[C@@H]1N | 0.160 |

### C4H4N4O3 (±0.009 eV)

| isomer | relative enthalpy (eV) |
| --- | --- |
| O=C(O)c1nc(/C=N/O)n[nH]1 | 0.000 |
| O=C(O)c1nc(/C=N\O)n[nH]1 | 0.081 |